Calculated geometry and vibrations (gas phase, Å, at the energy minimum):

CO[C@@H]1[C@H](N)[C@@H]1CCO, C6H13NO2:

Vibrational wavenumbers, cm⁻¹: 53, 117, 149, 160, 197, 209, 217, 244, 298, 348, 452, 562, 602, 628, 685, 766, 774, 853, 911, 952, 973, 1023, 1065, 1070, 1100, 1126, 1133, 1138, 1178, 1187, 1210, 1249, 1267, 1271, 1283, 1339, 1375, 1393, 1407, 1478, 1484, 1494, 1498, 1500, 1517, 1528, 1659, 2979, 3014, 3031, 3066, 3080, 3088, 3114, 3144, 3147, 3187, 3495, 3583, 3584
Zero-point energy: 122.4 kcal/mol
Entropy at 298.15 K (vibrations below 60 cm^-1 counted as 60): 407.9 J/(mol K)
Rotational constants (GHz): 2.542, 1.111, 0.948

22
CO[C@@H]1[C@H](N)[C@@H]1CCO C6H13NO2
C 0.476 -1.369 0.516
H -0.265 1.368 0.217
H -0.799 -2.089 -1.188
H -3.442 0.330 -0.570
C 0.604 -0.410 -0.643
N 0.285 -0.843 1.850
H 1.549 0.596 1.762
C -0.631 -1.278 -0.486
H 1.106 -2.246 0.491
O 2.011 1.416 1.522
H 0.264 -1.606 2.513
H 1.885 2.723 -0.009
H -0.621 -0.392 1.903
H -2.868 -0.858 -1.761
H 1.289 -0.730 -1.419
O -1.794 -0.693 0.003
C 1.859 1.643 0.137
H 0.380 1.564 -1.404
C -2.560 -0.104 -1.032
C 0.561 1.086 -0.438
H 2.705 1.218 -0.418
H -1.993 0.674 -1.545

CO[C@@H]1[C@H](N)[C@H]1CCO, C6H13NO2:

Vibrational wavenumbers, cm⁻¹: 71, 81, 123, 142, 177, 228, 243, 260, 289, 327, 412, 437, 445, 524, 663, 786, 824, 877, 908, 923, 993, 1022, 1043, 1075, 1088, 1100, 1139, 1157, 1169, 1184, 1211, 1224, 1248, 1257, 1280, 1328, 1378, 1392, 1404, 1430, 1476, 1484, 1499, 1508, 1515, 1520, 1662, 3003, 3007, 3030, 3067, 3077, 3103, 3104, 3127, 3143, 3169, 3494, 3580, 3805
Zero-point energy: 121.8 kcal/mol
Entropy at 298.15 K (vibrations below 60 cm^-1 counted as 60): 416.5 J/(mol K)
Rotational constants (GHz): 3.427, 0.874, 0.747

22
CO[C@@H]1[C@H](N)[C@H]1CCO C6H13NO2
C 0.061 -0.473 -1.031
H 1.240 -1.556 1.246
C 1.551 -0.515 1.141
H 1.909 1.178 2.419
H -0.722 -1.170 -3.421
H -1.463 1.656 -0.531
H -1.058 0.507 -3.902
N -1.771 0.952 0.128
H -2.678 0.632 -0.188
O 0.233 0.159 3.090
C -0.830 -0.138 0.145
C 1.524 0.155 2.507
O -0.037 0.329 -2.165
H -1.988 -0.247 -2.585
H 0.852 1.244 0.012
H 2.166 -0.380 3.204
C -1.007 -0.178 -3.061
H 2.577 -0.515 0.764
H -0.358 0.644 2.508
H -1.144 -0.962 0.772
H 0.308 -1.513 -1.229
C 0.637 0.192 0.178

O/N=C/N(c1ccno1)C1SCCCCS1, C9H13N3O2S2:

Vibrational wavenumbers, cm⁻¹: 27, 31, 41, 62, 124, 141, 153, 164, 210, 227, 233, 262, 289, 313, 324, 336, 366, 389, 401, 452, 460, 624, 647, 668, 683, 689, 703, 759, 789, 805, 827, 850, 873, 912, 916, 932, 947, 952, 977, 993, 1019, 1051, 1053, 1111, 1141, 1153, 1202, 1208, 1218, 1234, 1263, 1272, 1294, 1318, 1325, 1337, 1378, 1380, 1399, 1412, 1461, 1464, 1473, 1486, 1494, 1545, 1635, 1707, 3026, 3034, 3042, 3054, 3072, 3081, 3104, 3108, 3146, 3172, 3249, 3334, 3854
Zero-point energy: 141.3 kcal/mol
Entropy at 298.15 K (vibrations below 60 cm^-1 counted as 60): 530.7 J/(mol K)
Rotational constants (GHz): 0.599, 0.315, 0.251

29
O/N=C/N(c1ccno1)C1SCCCCS1 C9H13N3O2S2
H -2.779 3.313 -0.176
H -1.930 3.409 2.019
H -2.117 1.707 1.672
N 2.992 -1.933 -0.446
S 0.526 0.687 1.896
C -1.534 2.593 1.412
C -1.749 2.969 -0.053
H 1.665 -3.837 -0.989
H -0.996 -0.282 0.317
H -1.703 2.236 -2.075
C 2.211 -1.005 -0.054
H -1.103 3.814 -0.300
H 0.112 2.746 2.814
S 0.158 1.181 -1.135
O 4.317 -1.452 -0.392
C -1.520 1.860 -1.069
O -1.136 -2.263 -0.436
H -2.205 1.025 -0.908
C 0.207 -2.305 -0.434
H 2.573 -0.033 0.261
C 0.651 -3.513 -0.879
H 4.819 -2.207 -0.704
N 0.836 -1.166 0.029
C 0.042 0.026 0.266
C -0.555 -4.205 -1.148
H 0.590 2.951 1.134
H -0.681 -5.208 -1.521
N -1.624 -3.498 -0.899
C -0.065 2.390 1.799

O/N=C\N(c1ccno1)C1SCCCCS1, C9H13N3O2S2:

Vibrational wavenumbers, cm⁻¹: 29, 43, 53, 62, 90, 132, 154, 164, 218, 225, 241, 263, 282, 330, 342, 378, 391, 405, 459, 501, 548, 617, 624, 666, 684, 696, 710, 762, 799, 812, 845, 870, 876, 893, 908, 913, 925, 930, 950, 978, 1017, 1050, 1058, 1087, 1108, 1152, 1206, 1218, 1227, 1242, 1262, 1270, 1321, 1322, 1337, 1370, 1376, 1377, 1397, 1410, 1415, 1465, 1469, 1486, 1496, 1544, 1648, 1714, 3024, 3034, 3046, 3052, 3070, 3080, 3105, 3106, 3180, 3216, 3250, 3300, 3841
Zero-point energy: 141.7 kcal/mol
Entropy at 298.15 K (vibrations below 60 cm^-1 counted as 60): 528.2 J/(mol K)
Rotational constants (GHz): 0.657, 0.333, 0.283

29
O/N=C\N(c1ccno1)C1SCCCCS1 C9H13N3O2S2
O 2.558 -0.732 1.518
H 0.944 3.949 0.262
H -3.986 -3.404 0.076
N -2.203 -4.160 0.747
O -0.911 -3.606 0.832
C -0.950 -2.358 0.346
N 2.547 -2.044 1.010
H -1.259 1.868 -1.715
C -2.210 -2.030 -0.052
H 0.983 3.352 -2.004
H 1.213 1.810 1.451
C -0.247 1.607 -2.022
H -0.168 2.715 2.053
C 0.282 3.123 -0.010
H 3.445 -0.675 1.879
H -0.709 3.555 -0.170
S -0.020 -0.173 -1.815
S -0.869 0.747 1.004
H 1.244 0.104 0.199
H -2.548 -1.117 -0.503
C 0.250 -0.268 -0.007
C -2.939 -3.209 0.236
C 0.772 2.522 -1.328
H 1.719 1.996 -1.188
C 0.222 2.183 1.185
H -0.187 1.727 -3.103
N 0.239 -1.661 0.390
C 1.418 -2.395 0.527
H 1.369 -3.425 0.204

COc1ccc([N+](=O)[O-])nn1, C5H5N3O3:

Vibrational wavenumbers, cm⁻¹: 26, 84, 143, 184, 204, 283, 304, 359, 414, 501, 539, 540, 630, 674, 718, 795, 826, 867, 868, 1008, 1044, 1048, 1106, 1180, 1184, 1208, 1223, 1344, 1379, 1388, 1446, 1496, 1506, 1512, 1591, 1622, 1645, 3068, 3152, 3184, 3224, 3249
Zero-point energy: 69.7 kcal/mol
Entropy at 298.15 K (vibrations below 60 cm^-1 counted as 60): 399.6 J/(mol K)
Rotational constants (GHz): 3.536, 0.634, 0.539

16
COc1ccc([N+](=O)[O-])nn1 C5H5N3O3
H -1.835 0.757 1.389
C -1.341 -1.085 0.387
H 2.293 2.193 0.557
N 0.728 -1.019 -0.844
O -1.489 -3.623 -0.488
C 1.421 2.733 0.201
C -1.145 0.213 0.763
H 1.437 2.762 -0.885
N 0.924 0.252 -0.478
C 0.026 0.841 0.295
N -0.480 -3.041 -0.871
H 1.389 3.734 0.615
O 0.392 -3.517 -1.566
H -2.196 -1.668 0.683
C -0.343 -1.636 -0.427
O 0.219 2.104 0.667

C=CCC(=O)OO, C4H6O3:

Vibrational wavenumbers, cm⁻¹: 28, 86, 170, 256, 344, 396, 439, 481, 581, 643, 783, 892, 937, 947, 960, 994, 1023, 1122, 1201, 1266, 1321, 1368, 1461, 1471, 1501, 1698, 1795, 3047, 3126, 3150, 3184, 3245, 3517
Zero-point energy: 62.1 kcal/mol
Entropy at 298.15 K (vibrations below 60 cm^-1 counted as 60): 357.6 J/(mol K)
Rotational constants (GHz): 7.024, 1.390, 1.275

13
C=CCC(=O)OO C4H6O3
H 0.898 -0.916 -0.789
C 0.279 -0.218 1.130
H -1.853 0.465 -0.480
O 1.864 0.157 2.733
H -1.344 1.337 -2.699
H 0.258 0.416 -2.707
H -0.519 -1.707 -0.094
C -0.659 0.674 -2.194
C -0.936 0.191 -0.986
C -0.027 -0.743 -0.244
O -0.514 0.229 1.922
H 0.961 0.427 3.006
O 1.592 -0.314 1.402